# Heats of reaction (calculated, isolated molecules, 298.15 K, ±0.6 to 1.3 kcal/mol)

reaction: type, ΔH (kcal/mol), ΔG (kcal/mol)
- CP(CCCO)c1nccc(NN)n1 + nitric acid (O[N+](=O)[O-]) -> CP(CCCO)c1nc(NN)cc([N+](=O)[O-])n1 + water (O): nitration of the aromatic ring with nitric acid, -28.6, -27.4
- CP(CCCO)c1nccc(NN)n1 + methane (C) -> 1-propanol (CCCO) + CP(C)c1nccc(NN)n1: exchange of groups with methane, 4.9, 1.0
- CP(CCCO)c1nccc(NN)n1 + chlorine (ClCl) -> CP(CCCO)c1nc(Cl)cc(NN)n1 + hydrogen chloride (Cl): chlorination of the aromatic ring, -29.5, -29.7
- CP(CCCO)c1nccc(NN)n1 + methane (C) -> ethanol (CCO) + CCP(C)c1nccc(NN)n1: exchange of groups with methane, 6.0, 2.1
- CP(CCCO)n1cccn1 + methane (C) -> CCCP(C)n1cccn1 + methanol (CO): exchange of groups with methane, 8.0, 4.6
- CP(CCCO)n1cccn1 + methane (C) -> 1-propanol (CCCO) + CP(C)n1cccn1: exchange of groups with methane, 4.9, 1.3
- CP(CCCO)n1cccn1 + chlorine (ClCl) -> CP(C(Cl)CCO)n1cccn1 + hydrogen chloride (Cl): chlorination of a saturated carbon, -26.5, -27.3
- CP(CCCO)n1cccn1 -> C=CCP(C)n1cccn1 + water (O): loss of water, 10.1, -2.2
- CP(CCO)c1ccc[nH]1 + nitric acid (O[N+](=O)[O-]) -> CP(CCO)c1ccc([N+](=O)[O-])[nH]1 + water (O): nitration of the aromatic ring with nitric acid, -32.6, -31.4
- CP(CCO)c1ccc[nH]1 + methane (C) -> ethanol (CCO) + CP(C)c1ccc[nH]1: exchange of groups with methane, 3.1, -0.2
- CP(CCO)c1ccc[nH]1 -> CP(CC=O)c1ccc[nH]1 + hydrogen ([H][H]): loss of hydrogen from the alcohol, 15.4, 6.2
- CP(CCO)c1ccc[nH]1 + methane (C) -> CCP(C)c1ccc[nH]1 + methanol (CO): exchange of groups with methane, 6.6, 3.4
- CP(CCl)N(C(=O)O)N(C(=O)O)c1nsc(C(F)(F)F)n1 + chlorine (ClCl) -> O=C(O)N(c1nsc(C(F)(F)F)n1)N(C(=O)O)P(CCl)CCl + hydrogen chloride (Cl): chlorination of a saturated carbon, -26.3, -24.6
- CP(CCl)N(C(=O)O)N(C(=O)O)c1nsc(C(F)(F)F)n1 + methylamine (CN) -> CNC(=O)N(c1nsc(C(F)(F)F)n1)N(C(=O)O)P(C)CCl + water (O): condensation of the acid with methylamine, -10.0, -9.4
- CP(CCl)N(C(=O)O)N(C(=O)O)c1nsc(C(F)(F)F)n1 + water (O) -> CP(CCl)N(Nc1nsc(C(F)(F)F)n1)C(=O)O + O=C(O)O: hydrolysis of the C(=O)-N bond, -0.6, -2.0
- CP(CCl)N(C(=O)O)N(C(=O)O)c1nsc(C(F)(F)F)n1 + methylamine (CN) -> CNC(=O)N(N(C(=O)O)c1nsc(C(F)(F)F)n1)P(C)CCl + water (O): condensation of the acid with methylamine, -9.2, -8.2
- CP(CCl)c1nc(Oc2nnns2)n(C=O)n1 + hydroxylamine (NO) -> CP(CCl)c1nc(Oc2nnns2)n(C=NO)n1 + water (O): oxime formation, -4.4, -3.2
- CP(CCl)c1nc(Oc2nnns2)n(C=O)n1 + hydrogen ([H][H]) -> CP(CCl)c1nc(Oc2nnns2)n(CO)n1: hydrogenation of the C=O bond, -16.9, -8.5
- CP(CCl)c1nc(Oc2nnns2)n(C=O)n1 + hydrogen cyanide (C#N) -> CP(CCl)c1nc(Oc2nnns2)n(C(O)C#N)n1: addition of hydrogen cyanide to the carbonyl group, -5.4, 5.6
- CP(CCl)c1nc(Oc2nnns2)n(C=O)n1 + methylamine (CN) -> CN=Cn1nc(P(C)CCl)nc1Oc1nnns1 + water (O): imine formation with methylamine, -2.8, -1.7
- CP(CCl)c1nc2cnc(Br)cc2n1C(Cc1nncs1)OCO + water (O) -> CP(CO)c1nc2cnc(Br)cc2n1C(Cc1nncs1)OCO + hydrogen chloride (Cl): exchange of chlorine for hydroxyl, 4.2, 4.8
- CP(CCl)c1nc2cnc(Br)cc2n1C(Cc1nncs1)OCO + nitric acid (O[N+](=O)[O-]) -> CP(CCl)c1nc2c([N+](=O)[O-])nc(Br)cc2n1C(Cc1nncs1)OCO + water (O): nitration of the aromatic ring with nitric acid, -22.1, -19.9
- CP(CCl)c1nc2cnc(Br)cc2n1C(Cc1nncs1)OCO + chlorine (ClCl) -> CP(CCl)c1nc2cnc(Br)cc2n1C(Cl)(Cc1nncs1)OCO + hydrogen chloride (Cl): chlorination of a saturated carbon, -26.5, -24.4
- CP(CCl)c1nc2cnc(Br)cc2n1C(Cc1nncs1)OCO + chlorine (ClCl) -> CP(CCl)c1nc2cnc(Br)cc2n1C(Cc1nncs1)OC(O)Cl + hydrogen chloride (Cl): chlorination of a saturated carbon, -32.4, -30.9